## Isomers (calculated, isolated molecules, 298.15 K)

### C9H9NOS (±0.5 kcal/mol)

isomer	ΔH relative to the lowest isomer listed (kcal/mol)
COc1cccc2cc(S)[nH]c12	9.1
OCc1cc2cccc(S)c2[nH]1	0.0

### C12H15F2N (±0.2 kcal/mol)

isomer	ΔH relative to the lowest isomer listed (kcal/mol)
FC(F)[C@@H]1CC[C@H](c2ccncc2)CC1	1.5
FC(F)[C@@H]1CC[C@@H](c2ccncc2)CC1	0.0

### C9H8N2 (±0.2 kcal/mol)

isomer	ΔH relative to the lowest isomer listed (kcal/mol)
C#C/C=C/c1cn[nH]c1C=C	0.1
C#C/C=C\c1cn[nH]c1C=C	0.0

### C16H17N5O (±0.3 kcal/mol)

isomer	ΔH relative to the lowest isomer listed (kcal/mol)
C(=C/[C@H]1O[C@@H]1/C=N/[C@@H]1CCCN1)/c1nncc2ccncc12	1.2
C(=C\[C@H]1O[C@@H]1/C=N/[C@H]1CCCN1)/c1nncc2ccncc12	0.7
C(=C\[C@H]1O[C@H]1/C=N/[C@@H]1CCCN1)/c1nncc2ccncc12	0.3
C(=C/[C@H]1O[C@H]1/C=N/[C@H]1CCCN1)/c1nncc2ccncc12	0.0

### C6H11BClN3O3S (±0.2 kcal/mol)

isomer	ΔH relative to the lowest isomer listed (kcal/mol)
CS[C@](B(O)O)(c1nc[nH]n1)[C@@H](Cl)CO	2.5
CS[C@](B(O)O)(c1nc[nH]n1)[C@H](Cl)CO	0.0

### C10H18N2O2S (±0.2 kcal/mol)

isomer	ΔH relative to the lowest isomer listed (kcal/mol)
C[C@H]1OCSCC[C@H]2C[C@@H](C(N)=O)N[C@H]21	5.6
C[C@H]1OCSCC[C@H]2C[C@H](C(N)=O)N[C@H]21	2.9
C[C@H]1OCSCC[C@H]2C[C@@H](C(N)=O)N[C@@H]21	1.4
C[C@H]1OCSCC[C@H]2C[C@H](C(N)=O)N[C@@H]21	0.0